## Conformers of CO[C@@H]1C[C@@](F)(C#N)C[C@H]1[C@H](C)c1ccncn1, computed (isolated molecules, atoms numbered as in the SMILES, hydrogens last, machine-learned potential, ±0.4 kJ/mol)

| conformer | shape | ΔE (kJ/mol) |
| --- | --- | --- |
| 1 | C1-O2-C3-C4 -80°; C9-C10-C11-C12 -60°; C10-C11-C13-C14 81° | 0.0 |
| 2 | C1-O2-C3-C4 -77°; C9-C10-C11-C12 177°; C10-C11-C13-C14 -147° | 2.7 |
| 3 | C1-O2-C3-C4 -73°; C9-C10-C11-C12 48°; C10-C11-C13-C14 -102° | 4.4 |
| 4 | C1-O2-C3-C4 -69°; C9-C10-C11-C12 -157°; C10-C11-C13-C14 100° | 5.5 |